Bond lengths and angles of COC(=O)[C@]12CCNCC[C@H]1CCN2 (calculated, isolated molecules, atoms numbered as in the SMILES, hydrogens last)

bond: length (Å)
C1-O2: 1.431
O2-C3: 1.347
C3=O4: 1.205
C3-C5: 1.538
C5-C6: 1.534
C6-C7: 1.526
C7-N8: 1.459
N8-C9: 1.458
C9-C10: 1.524
C10-C11: 1.524
C11-C12: 1.544
C12-C13: 1.520
C13-N14: 1.459
C11-C5: 1.554
N14-C5: 1.462

angle: value (degrees)
C1-O2-C3: 114.5
O2-C3-O4: 122.5
O2-C3-C5: 111.3
O4-C3-C5: 126.1
C3-C5-C6: 106.7
C3-C5-C11: 108.9
C3-C5-N14: 111.9
C6-C5-C11: 117.0
C6-C5-N14: 108.9
C11-C5-N14: 103.6
C5-C6-C7: 116.5
C6-C7-N8: 111.7
C7-N8-C9: 114.5
N8-C9-C10: 112.8